A distorted molecule, calculated positions (Å) and forces (kJ/mol/Å, ±0.9). Atoms in the order of the SMILES, hydrogens last

# CC/C=C\c1cccc([SiH3])c1

Energy above the relaxed shape: 172.0 kJ/mol

atom	x (Å)	y (Å)	z (Å)	Fx (kJ/mol/Å)	Fy (kJ/mol/Å)	Fz (kJ/mol/Å)
C1	0.370	-3.009	0.794	-684.5	-303.9	239.0
C2	-0.031	-2.493	-0.493	120.3	119.7	-206.8
C3	1.282	-1.963	-0.982	4.9	64.0	-118.0
C4	1.641	-0.682	-1.136	10.8	4.9	-2.5
C5	0.836	0.515	-0.835	-0.9	-1.3	-3.4
C6	0.880	1.604	-1.710	-2.9	2.6	1.2
C7	0.124	2.744	-1.468	1.1	-4.0	2.3
C8	-0.675	2.821	-0.332	0.6	0.9	-0.7
C9	-0.715	1.763	0.583	-0.8	2.5	0.3
Si10	-1.727	1.881	2.142	1.3	-1.3	-0.1
C11	0.047	0.621	0.314	0.4	-2.8	-0.8
H12	-0.871	-3.553	1.206	277.1	110.3	-68.9
H13	0.400	-2.405	1.634	96.6	150.4	110.3
H14	0.821	-3.938	0.884	168.4	-118.8	-21.6
H15	-0.780	-1.703	-0.481	3.7	-9.7	30.2
H16	-0.378	-3.248	-1.201	3.0	-14.9	30.6
H17	2.014	-2.714	-1.259	-1.2	-3.3	2.7
H18	2.619	-0.482	-1.561	3.0	0.8	8.0
H19	1.500	1.546	-2.595	0.6	-0.2	-0.6
H20	0.157	3.570	-2.163	0.2	1.5	-1.0
H21	-1.263	3.713	-0.155	-0.1	-0.6	0.1
H22	-2.877	2.778	1.917	-0.9	0.8	-0.2
H23	-0.926	2.420	3.261	0.0	0.2	0.0
H24	-2.206	0.538	2.523	-0.1	-0.3	0.3
H25	0.044	-0.201	1.019	-0.4	2.5	-0.2